Heats of reaction (computed, gas phase, 298.15 K, ±2 to 5 kJ/mol):

reaction	type	ΔH (kJ/mol)	Gibbs energy of reaction (kJ/mol)	log10 K
CCC(Oc1ccccc1)C(F)F ⇌ FC(F)C1(Oc2ccccc2)CC1 + [H][H] (hydrogen)	reverse of the opening of the three-membered ring with hydrogen	153	122	-21.4
CC(C)(Oc1ccccc1)C(F)F ⇌ FC(F)C1(Oc2ccccc2)CC1 + [H][H] (hydrogen)	reverse of the opening of the three-membered ring with hydrogen	162	129	-22.5
FC(F)C1(Oc2ccc(Cl)cc2)CC1 + Cl (hydrogen chloride) ⇌ FC(F)C1(Oc2ccccc2)CC1 + ClCl (chlorine)	reverse of the chlorination of the aromatic ring	121	119	-20.8
O=[N+]([O-])c1ccc(OC2(C(F)F)CC2)cc1 + O (water) ⇌ FC(F)C1(Oc2ccccc2)CC1 + O[N+](=O)[O-] (nitric acid)	reverse of the nitration of the aromatic ring with nitric acid	131	124	-21.8
FC(F)C1(Oc2ccccc2Cl)CC1 + Cl (hydrogen chloride) ⇌ FC(F)C1(Oc2ccccc2)CC1 + ClCl (chlorine)	reverse of the chlorination of the aromatic ring	116	114	-19.9
O=[N+]([O-])c1ccccc1OC1(C(F)F)CC1 + O (water) ⇌ FC(F)C1(Oc2ccccc2)CC1 + O[N+](=O)[O-] (nitric acid)	reverse of the nitration of the aromatic ring with nitric acid	104	99	-17.3
FC(F)C1(Oc2ccccc2)CC1Cl + Cl (hydrogen chloride) ⇌ FC(F)C1(Oc2ccccc2)CC1 + ClCl (chlorine)	reverse of the chlorination of a saturated carbon	105	103	-18.1
FC(F)(Cl)C1(Oc2ccccc2)CC1 + Cl (hydrogen chloride) ⇌ FC(F)C1(Oc2ccccc2)CC1 + ClCl (chlorine)	reverse of the chlorination of a saturated carbon	122	117	-20.5
FC(F)C12CCC1SC2Cl + Cl (hydrogen chloride) ⇌ FC(F)C12CCC1SC2 + ClCl (chlorine)	reverse of the chlorination of a saturated carbon	125	123	-21.5
CC12CCC1SC2 + FCF ⇌ FC(F)C12CCC1SC2 + C (methane)	reverse of the exchange of groups with methane	-32	-25	4.5
CCC1SCC1C(F)F ⇌ FC(F)C12CCC1SC2 + [H][H] (hydrogen)	reverse of the opening of the four-membered ring with hydrogen	144	114	-19.9
O=S1CC2(C(F)F)CCC12 + O (water) ⇌ FC(F)C12CCC1SC2 + OO (hydrogen peroxide)	reverse of the oxidation of the sulfur atom with hydrogen peroxide	221	216	-37.9
FC(F)C12CSC1C(Cl)C2 + Cl (hydrogen chloride) ⇌ FC(F)C12CCC1SC2 + ClCl (chlorine)	reverse of the chlorination of a saturated carbon	129	127	-22.3
CCC1(C(F)F)CSC1 ⇌ FC(F)C12CCC1SC2 + [H][H] (hydrogen)	reverse of the opening of the four-membered ring with hydrogen	136	106	-18.5
FC(F)C12CCSCC(C(Cl)CCc3ccccc3)C1CC2 + Cl (hydrogen chloride) ⇌ FC(F)C12CCSCC(CCCc3ccccc3)C1CC2 + ClCl (chlorine)	reverse of the chlorination of a saturated carbon	129	124	-21.7
FC(F)C1CCCC(CCCc2ccccc2)CSCC1 ⇌ FC(F)C12CCSCC(CCCc3ccccc3)C1CC2 + [H][H] (hydrogen)	reverse of the opening of the four-membered ring with hydrogen	102	67	-11.7
O=[N+]([O-])c1ccc(CCCC2CSCCC3(C(F)F)CCC23)cc1 + O (water) ⇌ FC(F)C12CCSCC(CCCc3ccccc3)C1CC2 + O[N+](=O)[O-] (nitric acid)	reverse of the nitration of the aromatic ring with nitric acid	130	123	-21.5
FC(F)C12CCSCC(CC(Cl)Cc3ccccc3)C1CC2 + Cl (hydrogen chloride) ⇌ FC(F)C12CCSCC(CCCc3ccccc3)C1CC2 + ClCl (chlorine)	reverse of the chlorination of a saturated carbon	132	129	-22.5
CCC1(C(F)F)CCSCC(CCCc2ccccc2)C1 ⇌ FC(F)C12CCSCC(CCCc3ccccc3)C1CC2 + [H][H] (hydrogen)	reverse of the opening of the four-membered ring with hydrogen	113	80	-14.1
CCC1CSCCC2(C(F)F)CCC12 + CCc1ccccc1 (ethylbenzene) ⇌ FC(F)C12CCSCC(CCCc3ccccc3)C1CC2 + C (methane)	reverse of the exchange of groups with methane	-16	3	-0.4
CC1CSCCC2(C(F)F)CCC12 + CCCc1ccccc1 ⇌ FC(F)C12CCSCC(CCCc3ccccc3)C1CC2 + C (methane)	reverse of the exchange of groups with methane	-14	2	-0.4
O=S1CCC2(C(F)F)CCC2C(CCCc2ccccc2)C1 + O (water) ⇌ FC(F)C12CCSCC(CCCc3ccccc3)C1CC2 + OO (hydrogen peroxide)	reverse of the oxidation of the sulfur atom with hydrogen peroxide	206	204	-35.8